## Computed tautomeric equilibria (isolated molecules, 298.15 K, from a machine-learned potential, ±0.6 kcal/mol)

tautomer A: tautomer B | ΔH (A to B) (kcal/mol) | ΔG (A to B) (kcal/mol) | B at equilibrium (%)
- C=C(O)OC1CCC(C2CC2)CC1: CC(=O)OC1CCC(C2CC2)CC1 | -28.1 | -29.1 | >99
- C=C(O)OC1CCC(CN)CC1: CC(=O)OC1CCC(CN)CC1 | -26.5 | -27.3 | >99
- C=C(O)OC1CCC(N(C)C)CC1: CC(=O)OC1CCC(N(C)C)CC1 | -26.4 | -27.0 | >99
- C=C(O)OC1CCC(S(C)=O)CC1: CC(=O)OC1CCC(S(C)=O)CC1 | -28.0 | -28.8 | >99
- C=C(O)OC1CCC(S)CC1: CC(=O)OC1CCC(S)CC1 | -27.9 | -28.8 | >99